Electron affinities of radicals, calculated (gas phase, 298.15 K, ±2 kJ/mol):

| radical | anion | electron affinity (kJ/mol) |
| --- | --- | --- |
| [NH]Cc1ccnc(S)c1 | [NH-]Cc1ccnc(S)c1 | 132 |
| NCc1ccnc([S])c1 | NCc1ccnc([S-])c1 | 256 |